Bond strengths of PCC1CO1, computed (gas phase, 298.15 K, machine-learned potential, ±1.7 kJ/mol)

bond: radicals formed | bond dissociation enthalpy (kJ/mol)
C-H: PCC1[CH]O1 + [H] | 433.2
C-H: PC[C]1CO1 + [H] | 424.7
C-H: P[CH]C1CO1 + [H] | 396.9
C-C: [CH2]P + [CH]1CO1 | 386.6
P-H: [PH]CC1CO1 + [H] | 343.4
C-P: [PH2] + [CH2]C1CO1 | 288.8